## Computed conformers (gas phase, atoms numbered as in the SMILES, hydrogens last, ±0.004 eV)

### CN(C)c1cccc2cccc(CCCc3ncccn3)c12

conformer: shape | relative energy (eV)
1: C1-N2-C4-C5 104°; C11-C12-C13-C14 110°; C12-C13-C14-C15 -54°; C13-C14-C15-C16 81°; C14-C15-C16-N17 51° | 0.000
2: C1-N2-C4-C5 109°; C11-C12-C13-C14 105°; C12-C13-C14-C15 -179°; C13-C14-C15-C16 -73°; C14-C15-C16-N17 92° | 0.039
3: C1-N2-C4-C5 104°; C11-C12-C13-C14 108°; C12-C13-C14-C15 166°; C13-C14-C15-C16 57°; C14-C15-C16-N17 71° | 0.088
4: C1-N2-C4-C5 -106°; C11-C12-C13-C14 -107°; C12-C13-C14-C15 66°; C13-C14-C15-C16 67°; C14-C15-C16-N17 63° | 0.090

### C=COC(=O)CC(N)=O

1: C1-C2-O3-C4 179°; C2-O3-C4-O5 -1°; O3-C4-C6-C7 145°; C4-C6-C7-N8 32°; C6-C7-N8-H15 -12°; hydrogen bond N8-H···O5 2.02 Å | 0.000
2: C1-C2-O3-C4 180°; C2-O3-C4-O5 -1°; O3-C4-C6-C7 157°; C4-C6-C7-N8 22°; C6-C7-N8-H15 -178°; hydrogen bond N8-H···O5 1.99 Å | 0.001
3: C1-C2-O3-C4 0°; C2-O3-C4-O5 -3°; O3-C4-C6-C7 152°; C4-C6-C7-N8 27°; C6-C7-N8-H15 -178°; hydrogen bond N8-H···O5 2.00 Å | 0.137